**Bonds broken and formed, calculated (gas phase, 298.15 K, bond dissociation enthalpies in kJ/mol, machine-learned potential, ±2 kJ/mol)**

C=CCC(F)CO + CCl → CO + C=CCC(F)CCl; broken O-C in C=CCC(F)CO 402, C-Cl in CCl 350; formed O-C in CO 384, C-Cl in C=CCC(F)CCl 357; ΔH 752 - 741 = 11 kJ/mol

CC(=O)c1cc(C(C)(C)C)no1 + Cl → CC(=O)c1onc(C(C)(C)C)c1Cl + [H][H]; broken C-H in CC(=O)c1cc(C(C)(C)C)no1 509, Cl-H in Cl 431; formed C-Cl in CC(=O)c1onc(C(C)(C)C)c1Cl 418, H-H in [H][H] 435; ΔH 940 - 853 = 87 kJ/mol